Calculated conformers (isolated molecules, atoms numbered as in the SMILES, hydrogens last, ±0.4 kJ/mol)

NC[C@@H]1C[C@@H](C(=O)O)C(=O)O1:

conformer: shape | ΔE (kJ/mol)
- 1: H12-N1-C2-C3 83°; N1-C2-C3-C4 57°; C4-C5-C6-O7 -24°; C5-C6-O8-H20 -12°; hydrogen bond O8-H···O10 1.85 Å | 0.00
- 2: H12-N1-C2-C3 71°; N1-C2-C3-C4 58°; C4-C5-C6-O7 23°; C5-C6-O8-H20 -177° | 7.28
- 3: H12-N1-C2-C3 -54°; N1-C2-C3-C4 174°; C4-C5-C6-O7 -27°; C5-C6-O8-H20 -12°; hydrogen bond O8-H···O10 1.84 Å | 7.98
- 4: H12-N1-C2-C3 175°; N1-C2-C3-C4 -178°; C4-C5-C6-O7 -18°; C5-C6-O8-H20 -11°; hydrogen bond O8-H···O10 1.96 Å | 9.74
- 5: H12-N1-C2-C3 61°; N1-C2-C3-C4 55°; C4-C5-C6-O7 -25°; C5-C6-O8-H20 -12°; hydrogen bond O8-H···O10 1.84 Å | 9.86

NC[C@@H]1C[C@H](C(=O)O)C(=O)O1:

- 1: H12-N1-C2-C3 74°; N1-C2-C3-C4 58°; C4-C5-C6-O7 30°; C5-C6-O8-H20 11°; hydrogen bond O8-H···O10 1.82 Å | 0.00
- 2: H12-N1-C2-C3 -61°; N1-C2-C3-C4 56°; C4-C5-C6-O7 18°; C5-C6-O8-H20 11°; hydrogen bond O8-H···O10 1.90 Å | 2.11
- 3: H12-N1-C2-C3 -164°; N1-C2-C3-C4 63°; C4-C5-C6-O7 126°; C5-C6-O8-H20 -2°; hydrogen bond O8-H···N1 1.80 Å | 2.78
- 4: H12-N1-C2-C3 55°; N1-C2-C3-C4 59°; C4-C5-C6-O7 28°; C5-C6-O8-H20 12°; hydrogen bond O8-H···O10 1.83 Å | 3.26
- 5: H12-N1-C2-C3 -60°; N1-C2-C3-C4 -64°; C4-C5-C6-O7 28°; C5-C6-O8-H20 12°; hydrogen bond O8-H···O10 1.83 Å | 7.16

O[C@@H](C1CCCCC1)[C@@H]1CC[C@@H]2CCC[C@@H]2C1:

- 1: H18-O1-C2-C3 -68°; O1-C2-C3-C4 64°; O1-C2-C9-C10 -180° | 0.00
- 2: H18-O1-C2-C3 51°; O1-C2-C3-C4 -160°; O1-C2-C9-C10 177° | 9.09
- 3: H18-O1-C2-C3 -78°; O1-C2-C3-C4 68°; O1-C2-C9-C10 -48° | 9.50
- 4: H18-O1-C2-C3 62°; O1-C2-C3-C4 33°; O1-C2-C9-C10 59° | 9.99
- 5: H18-O1-C2-C3 -70°; O1-C2-C3-C4 -177°; O1-C2-C9-C10 66° | 12.98

O[C@@H](C1CCCCC1)[C@H]1CC[C@@H]2CCC[C@@H]2C1:

- 1: H18-O1-C2-C3 -59°; O1-C2-C3-C4 -58°; O1-C2-C9-C10 -66°; C2 on C3 equatorial; C2 on C9 equatorial; C13 on C12 equatorial; C15 on C16 axial | 0.00
- 2: H18-O1-C2-C3 61°; O1-C2-C3-C4 -165°; O1-C2-C9-C10 -35°; C2 on C3 equatorial; C2 on C9 equatorial; C13 on C12 equatorial; C15 on C16 axial | 8.87
- 3: H18-O1-C2-C3 179°; O1-C2-C3-C4 -58°; O1-C2-C9-C10 155°; C2 on C3 equatorial; C2 on C9 equatorial; C13 on C12 equatorial; C15 on C16 axial | 9.90
- 4: H18-O1-C2-C3 60°; O1-C2-C3-C4 179°; O1-C2-C9-C10 -68° | 12.33
- 5: H18-O1-C2-C3 -68°; O1-C2-C3-C4 -13°; O1-C2-C9-C10 55°; C2 on C3 equatorial; C2 on C9 equatorial; C13 on C12 equatorial; C15 on C16 axial | 13.56

O[C@@H](C1CCCCC1)[C@H]1CC[C@@H]2CCC[C@H]2C1:

- 1: H18-O1-C2-C3 61°; O1-C2-C3-C4 63°; O1-C2-C9-C10 61°; C2 on C3 equatorial; C2 on C9 equatorial; C13 on C12 equatorial; C15 on C16 equatorial | 0.00
- 2: H18-O1-C2-C3 54°; O1-C2-C3-C4 -61°; O1-C2-C9-C10 149°; C2 on C3 equatorial; C2 on C9 equatorial; C13 on C12 equatorial; C15 on C16 equatorial | 11.56
- 3: H18-O1-C2-C3 -68°; O1-C2-C3-C4 69°; O1-C2-C9-C10 -36°; C2 on C3 equatorial; C2 on C9 equatorial; C13 on C12 equatorial; C15 on C16 equatorial | 12.42
- 4: H18-O1-C2-C3 -65°; O1-C2-C3-C4 -151°; O1-C2-C9-C10 57°; C2 on C3 equatorial; C2 on C9 equatorial; C13 on C12 equatorial; C15 on C16 equatorial | 13.46
- 5: H18-O1-C2-C3 53°; O1-C2-C3-C4 173°; O1-C2-C9-C10 -65°; C2 on C3 equatorial; C2 on C9 equatorial; C13 on C12 equatorial; C15 on C16 equatorial | 14.49

N#C/C=C/[C@@]1(C=O)C[C@@H]2[C@H](CN1)C[C@@H](S)[C@@H]1C[C@@H](C(N)=O)CC[C@@H]21:

- 1: C3-C4-C5-C6 -98°; C4-C5-C6-O7 -127°; C13-C14-S15-H38 -74°; C17-C18-C19-N20 -31°; C18-C19-N20-H43 13°; hydrogen bond N12-H···O7 2.15 Å | 0.00
- 2: C3-C4-C5-C6 107°; C4-C5-C6-O7 92°; C13-C14-S15-H38 62°; C17-C18-C19-N20 -31°; C18-C19-N20-H43 179° | 3.05
- 3: C3-C4-C5-C6 107°; C4-C5-C6-O7 91°; C13-C14-S15-H38 162°; C17-C18-C19-N20 -53°; C18-C19-N20-H43 -169° | 7.11
- 4: C3-C4-C5-C6 121°; C4-C5-C6-O7 -115°; C13-C14-S15-H38 40°; C17-C18-C19-N20 19°; C18-C19-N20-H43 -17° | 26.89
- 5: C3-C4-C5-C6 -30°; C4-C5-C6-O7 102°; C13-C14-S15-H38 -67°; C17-C18-C19-N20 19°; C18-C19-N20-H43 -13° | 27.09